Calculated deprotonation enthalpies (isolated molecules, 298.15 K, machine-learned potential, ±2 kJ/mol)

**CC(=O)NCC(=O)CC#N**

| ion formed | atom | deprotonation enthalpy (kJ/mol) |
| --- | --- | --- |
| CC(=O)NCC(=O)[CH-]C#N | C | 1367 |
| CC(=O)N[CH-]C(=O)CC#N | C | 1422 |
| CC(=O)[N-]CC(=O)CC#N | N | 1424 |
| [CH2-]C(=O)NCC(=O)CC#N | C | 1501 |

**CSC1CCN(OC(C)=O)C(=O)C1**

| ion formed | atom | deprotonation enthalpy (kJ/mol) |
| --- | --- | --- |
| CSC1[CH-]C(=O)N(OC(C)=O)CC1 | C | 1479 |
| [CH2-]C(=O)ON1CCC(SC)CC1=O | C | 1513 |

**C=CC=C(CC=C)C(=O)COC**

| ion formed | atom | deprotonation enthalpy (kJ/mol) |
| --- | --- | --- |
| C=CC=C(CC=C)C(=O)[CH-]OC | C | 1504 |

**CCOc1sc(C(N)=O)c2c(C(N)=O)ccc(Cl)c12**

| ion formed | atom | deprotonation enthalpy (kJ/mol) |
| --- | --- | --- |
| CCOc1sc(C(N)=O)c2c(C([NH-])=O)ccc(Cl)c12 | N | 1425 |
| CCOc1sc(C([NH-])=O)c2c(C(N)=O)ccc(Cl)c12 | N | 1430 |

**CC(=O)Nc1cocc1Cc1ccccc1**

| ion formed | atom | deprotonation enthalpy (kJ/mol) |
| --- | --- | --- |
| CC(=O)[N-]c1cocc1Cc1ccccc1 | N | 1449 |
| [CH2-]C(=O)Nc1cocc1Cc1ccccc1 | C | 1545 |

**COP(=O)(OC)Oc1ncccc1OC(C)=O**

| ion formed | atom | deprotonation enthalpy (kJ/mol) |
| --- | --- | --- |
| [CH2-]C(=O)Oc1cccnc1OP(=O)(OC)OC | C | 1491 |

**Cc1ccc(C(C)C(=O)O)cc1**

| ion formed | atom | deprotonation enthalpy (kJ/mol) |
| --- | --- | --- |
| Cc1ccc(C(C)C(=O)[O-])cc1 | O | 1430 |
| Cc1ccc([C-](C)C(=O)O)cc1 | C | 1481 |

**CC(=O)Nc1nc(C(C)(C)C)cs1**

| ion formed | atom | deprotonation enthalpy (kJ/mol) |
| --- | --- | --- |
| CC(=O)[N-]c1nc(C(C)(C)C)cs1 | N | 1419 |
| [CH2-]C(=O)Nc1nc(C(C)(C)C)cs1 | C | 1506 |

**C=C(C)CSC(C)=O**

| ion formed | atom | deprotonation enthalpy (kJ/mol) |
| --- | --- | --- |
| C=C(C)CSC([CH2-])=O | C | 1500 |

**CON1CCC(NC(C)=O)CC1=O**

| ion formed | atom | deprotonation enthalpy (kJ/mol) |
| --- | --- | --- |
| CON1CCC([N-]C(C)=O)CC1=O | N | 1463 |
| CON1CCC(NC(C)=O)[CH-]C1=O | C | 1510 |
| [CH2-]C(=O)NC1CCN(OC)C(=O)C1 | C | 1545 |

**CC(CCC(C)(C)C)OO**

| ion formed | atom | deprotonation enthalpy (kJ/mol) |
| --- | --- | --- |
| CC(CCC(C)(C)C)O[O-] | O | 1537 |